Conformers, calculated (isolated molecules, atoms numbered as in the SMILES, hydrogens last, ±0.4 kJ/mol)

CC(C)(C)[C@H](N)C(=O)OCCc1ccccc1:

conformer,shape,relative energy (kJ/mol)
1,C1-C2-C5-N6 174°; C2-C5-N6-H28 164°; C2-C5-C7-O8 84°; C5-C7-O9-C10 174°; C7-O9-C10-C11 -167°,0.00
2,C1-C2-C5-N6 -66°; C2-C5-N6-H28 -80°; C2-C5-C7-O8 86°; C5-C7-O9-C10 176°; C7-O9-C10-C11 -163°,0.32
3,C1-C2-C5-N6 -67°; C2-C5-N6-H28 -81°; C2-C5-C7-O8 84°; C5-C7-O9-C10 178°; C7-O9-C10-C11 -81°,1.80
4,C1-C2-C5-N6 -66°; C2-C5-N6-H28 -76°; C2-C5-C7-O8 -93°; C5-C7-O9-C10 -173°; C7-O9-C10-C11 173°,5.17
5,C1-C2-C5-N6 -64°; C2-C5-N6-H28 54°; C2-C5-C7-O8 -91°; C5-C7-O9-C10 177°; C7-O9-C10-C11 127°,10.40

CC(C)(C)[C@H](N)C(=O)OCCl:

conformer,shape,relative energy (kJ/mol)
1,C1-C2-C5-N6 55°; C2-C5-N6-H22 164°; C2-C5-C7-O8 86°; C5-C7-O9-C10 177°; C7-O9-C10-Cl11 -84°,0.00
2,C1-C2-C5-N6 53°; C2-C5-N6-H22 -79°; C2-C5-C7-O8 83°; C5-C7-O9-C10 -179°; C7-O9-C10-Cl11 85°,1.40
3,C1-C2-C5-N6 -67°; C2-C5-N6-H22 164°; C2-C5-C7-O8 84°; C5-C7-O9-C10 177°; C7-O9-C10-Cl11 -178°,7.72
4,C1-C2-C5-N6 176°; C2-C5-N6-H22 -72°; C2-C5-C7-O8 82°; C5-C7-O9-C10 179°; C7-O9-C10-Cl11 86°,8.03
5,C1-C2-C5-N6 54°; C2-C5-N6-H22 49°; C2-C5-C7-O8 82°; C5-C7-O9-C10 178°; C7-O9-C10-Cl11 179°,12.59

CC(C)(C)[C@H](N)C(=O)OCF:

conformer,shape,relative energy (kJ/mol)
1,C1-C2-C5-N6 55°; C2-C5-N6-H22 165°; C2-C5-C7-O8 86°; C5-C7-O9-C10 175°; C7-O9-C10-F11 -82°,0.00
2,C1-C2-C5-N6 173°; C2-C5-N6-H22 -79°; C2-C5-C7-O8 83°; C5-C7-O9-C10 -180°; C7-O9-C10-F11 84°,1.08
3,C1-C2-C5-N6 -67°; C2-C5-N6-H22 -76°; C2-C5-C7-O8 -98°; C5-C7-O9-C10 -175°; C7-O9-C10-F11 83°,5.04
4,C1-C2-C5-N6 -67°; C2-C5-N6-H22 49°; C2-C5-C7-O8 81°; C5-C7-O9-C10 179°; C7-O9-C10-F11 84°,7.57
5,C1-C2-C5-N6 -61°; C2-C5-N6-H22 56°; C2-C5-C7-O8 -90°; C5-C7-O9-C10 178°; C7-O9-C10-F11 -84°,11.85

CC(C)(C)[C@H](N)C(=O)OCc1ccccc1:

conformer,shape,relative energy (kJ/mol)
1,C1-C2-C5-N6 53°; C2-C5-N6-H27 165°; C2-C5-C7-O8 84°; C5-C7-O9-C10 173°; C7-O9-C10-C11 -83°,0.00
2,C1-C2-C5-N6 174°; C2-C5-N6-H27 -79°; C2-C5-C7-O8 84°; C5-C7-O9-C10 179°; C7-O9-C10-C11 90°,3.85
3,C1-C2-C5-N6 50°; C2-C5-N6-H27 167°; C2-C5-C7-O8 -103°; C5-C7-O9-C10 177°; C7-O9-C10-C11 -88°,8.40
4,C1-C2-C5-N6 -57°; C2-C5-N6-H27 -66°; C2-C5-C7-O8 -86°; C5-C7-O9-C10 -173°; C7-O9-C10-C11 85°,9.31

CC(C)(C)COC(=O)[C@H](N)Br:

conformer,shape,relative energy (kJ/mol)
1,C1-C2-C5-O6 -64°; C2-C5-O6-C7 104°; C5-O6-C7-O8 3°; O6-C7-C9-N10 -152°; C7-C9-N10-H24 -44°,0.00
2,C1-C2-C5-O6 -62°; C2-C5-O6-C7 177°; C5-O6-C7-O8 4°; O6-C7-C9-N10 -153°; C7-C9-N10-H24 -44°,1.01
3,C1-C2-C5-O6 177°; C2-C5-O6-C7 137°; C5-O6-C7-O8 4°; O6-C7-C9-N10 -153°; C7-C9-N10-H24 -44°,2.07
4,C1-C2-C5-O6 -177°; C2-C5-O6-C7 -103°; C5-O6-C7-O8 -2°; O6-C7-C9-N10 42°; C7-C9-N10-H24 180°,4.64

CC(C)(C)COC(=O)[C@H](N)CO:

conformer,shape,relative energy (kJ/mol)
1,C1-C2-C5-O6 -63°; C2-C5-O6-C7 105°; C5-O6-C7-O8 4°; O6-C7-C9-N10 172°; C7-C9-N10-H25 23°; hydrogen bond O12-H···N10 2.24 Å,0.00
2,C1-C2-C5-O6 61°; C2-C5-O6-C7 174°; C5-O6-C7-O8 1°; O6-C7-C9-N10 -169°; C7-C9-N10-H25 83°; hydrogen bond O12-H···N10 2.21 Å,0.85
3,C1-C2-C5-O6 59°; C2-C5-O6-C7 104°; C5-O6-C7-O8 2°; O6-C7-C9-N10 -167°; C7-C9-N10-H25 82°; hydrogen bond O12-H···N10 2.21 Å,1.29
4,C1-C2-C5-O6 179°; C2-C5-O6-C7 174°; C5-O6-C7-O8 2°; O6-C7-C9-N10 170°; C7-C9-N10-H25 145°; hydrogen bond O12-H···N10 2.25 Å,1.93
5,C1-C2-C5-O6 -61°; C2-C5-O6-C7 180°; C5-O6-C7-O8 0°; O6-C7-C9-N10 -63°; C7-C9-N10-H25 60°; hydrogen bond O12-H···O8 2.16 Å,8.64